# Conformers of CC(C)(C)C/N=C\CBr (calculated, gas phase, atoms numbered as in the SMILES, hydrogens last, ±0.1 kcal/mol)

{"conformer": "1", "shape": "C1-C2-C5-N6 -60°; C2-C5-N6-C7 165°; N6-C7-C8-Br9 -93°", "energy_above_the_lowest_kcal_per_mol": 0.00}
{"conformer": "2", "shape": "C1-C2-C5-N6 -177°; C2-C5-N6-C7 -121°; N6-C7-C8-Br9 -89°", "energy_above_the_lowest_kcal_per_mol": 0.40}
{"conformer": "3", "shape": "C1-C2-C5-N6 -176°; C2-C5-N6-C7 -112°; N6-C7-C8-Br9 124°", "energy_above_the_lowest_kcal_per_mol": 0.43}
{"conformer": "4", "shape": "C1-C2-C5-N6 -57°; C2-C5-N6-C7 -114°; N6-C7-C8-Br9 -101°", "energy_above_the_lowest_kcal_per_mol": 0.45}
{"conformer": "5", "shape": "C1-C2-C5-N6 -180°; C2-C5-N6-C7 -178°; N6-C7-C8-Br9 -146°", "energy_above_the_lowest_kcal_per_mol": 0.57}